# Geometry, computed (isolated molecules, Å, at the energy minimum)

## O/N=C/OC[C@@H]1C[C@H]2CCCC[C@@H]2NCN1, C11H21N3O2

37
O/N=C/OC[C@@H]1C[C@H]2CCCC[C@@H]2NCN1 C11H21N3O2
H -2.5012 2.7702 2.0203
H -0.0621 2.5935 -0.8333
C -1.0331 1.3832 2.7526
C -0.2668 0.8435 0.3996
C 1.8701 -1.4176 -3.6409
H 2.2373 -0.1459 -0.7283
N 1.8329 -2.6664 -3.3987
C -1.4498 2.7817 2.3228
H -2.1343 0.2945 1.2754
H 1.9029 -1.0061 -4.6424
N 0.5782 -1.9759 0.4134
H 0.0044 -1.9873 -1.6346
C 1.8463 -0.9638 -1.3285
C -0.6109 -2.0335 1.2600
H -1.3697 3.4716 3.1638
H 1.8321 -4.2821 -4.3341
H -1.5026 -0.3722 -0.8607
O 1.8565 -3.3697 -4.6267
H 0.1495 -0.8340 2.6701
H 0.7879 0.8615 0.7001
H -0.0033 1.4167 3.1279
C -1.0920 0.3710 1.6131
H 0.4437 3.3439 1.4794
H -1.7135 2.2326 -0.3681
H -1.5385 -2.0950 0.6809
C -0.4514 -0.0763 -0.8115
C -0.5974 3.2545 1.1543
H 0.9494 -2.9059 0.2750
O 1.8777 -0.4877 -2.6818
C -0.6823 2.2637 0.0030
N -0.7317 -0.9256 2.1769
H -0.2613 0.4891 -1.7269
H 2.5029 -1.8278 -1.2340
H -0.9132 4.2449 0.8226
H -1.6569 1.0191 3.5693
C 0.4344 -1.3170 -0.8811
H -0.5342 -2.9456 1.8510

Rotational constants (GHz): 1.113, 0.252, 0.217

## O/N=C\OC[C@@H]1C[C@@H]2CCCC[C@@H]2NCN1, C11H21N3O2

37
O/N=C\OC[C@@H]1C[C@@H]2CCCC[C@@H]2NCN1 C11H21N3O2
C 0.4265 -1.5711 0.6673
H 1.0987 2.6798 3.8248
H -1.4371 -1.8752 -0.1224
H -1.5199 0.1242 -1.1501
H -0.6396 -3.4548 -2.6029
C 1.1458 1.9821 2.9875
H 2.4891 0.7073 0.9092
H 1.4191 -1.4257 0.2471
H 0.4235 -2.5596 1.1234
H 2.5459 2.0894 -0.1787
N 0.2301 -0.5986 1.7333
O -1.7789 -1.7404 -2.9981
H 0.5879 1.2214 -1.9746
C -0.6329 -0.9195 -2.7637
C -0.2653 1.6477 2.5155
O -3.8559 -3.2513 -2.9695
C 0.5835 0.5174 -1.1396
H 2.9935 2.7682 2.1878
C 1.9849 1.6415 0.6454
C -0.2666 0.7089 1.3094
H -0.4084 -0.9718 2.4240
C -1.6317 -3.0665 -2.7726
H 1.5479 3.5365 1.5549
C 1.9742 2.5731 1.8520
H -3.6832 -2.3089 -3.1065
H 0.0703 2.2741 -0.0383
N -2.6204 -3.8672 -2.7646
H -0.8390 1.1904 3.3256
H -1.3012 0.6330 0.9462
H -0.7240 -0.0842 -3.4561
N -0.5181 -1.5975 -0.4353
H 1.5143 -0.0472 -1.2250
H -0.7893 2.5670 2.2387
C -0.5923 -0.4328 -1.3247
C 0.5678 1.3218 0.1766
H 1.6265 1.0714 3.3473
H 0.2743 -1.4830 -2.9936

Rotational constants (GHz): 1.407, 0.230, 0.218

## O/N=C\OCCC1(O)CNC1, C6H12N2O3

23
O/N=C\OCCC1(O)CNC1 C6H12N2O3
H -1.6228 -0.9224 -0.6920
C -0.5221 1.0871 -2.3476
C -0.5672 -1.1018 -0.8971
N 0.5602 -0.5992 3.6071
H -0.7217 3.0445 -1.5528
H -0.4983 -1.7769 -1.7525
C 0.0694 -1.7754 0.2949
H -0.0976 1.0016 -3.3471
H -0.9954 1.4120 0.2098
H -0.2131 0.8915 4.3921
C 0.1054 0.2007 -1.2532
H 1.2112 -2.1241 2.4713
C -0.0514 1.4339 -0.3385
H -0.4062 -2.7359 0.5012
O -0.2901 0.5167 3.5127
H -1.6088 0.9655 -2.3871
H 1.1350 -1.9252 0.1212
H 0.7658 1.6393 0.3498
O 1.4650 -0.0915 -1.5244
C 0.5804 -1.2454 2.5109
N -0.0766 2.2669 -1.5686
O -0.1156 -0.9062 1.4200
H 1.8945 0.7443 -1.7300

Rotational constants (GHz): 1.947, 0.635, 0.541